# Acidities of CCC=C=CCCC#N, computed (isolated molecules, 298.15 K, machine-learned potential, ±2 kJ/mol)

ion formed: atom | deprotonation enthalpy (kJ/mol)
CCC=C=CC[CH-]C#N: C | 1551